## Enthalpies of homolysis of O=C(O)c1ccc2cccc(F)c2c1, computed (isolated molecules, 298.15 K, from a machine-learned potential, ±0.6 kcal/mol)

bond	radicals formed	enthalpy of homolysis (kcal/mol)
C-O	O=[C]c1ccc2cccc(F)c2c1 + hydroxyl radical, [OH]	109.5
C-C	O=[C]O + Fc1cccc2cc[c]cc12	107.1
C-F	O=C(O)c1ccc2ccc[c]c2c1 + fluorine atom, [F]	126.5
O-H	[O]C(=O)c1ccc2cccc(F)c2c1 + hydrogen atom, [H]	109.8
C-H	O=C(O)c1[c]cc2cccc(F)c2c1 + hydrogen atom, [H]	114.5
C-H	O=C(O)c1c[c]c2cccc(F)c2c1 + hydrogen atom, [H]	113.6
C-H	O=C(O)c1ccc2[c]ccc(F)c2c1 + hydrogen atom, [H]	114.2
C-H	O=C(O)c1ccc2c[c]cc(F)c2c1 + hydrogen atom, [H]	113.2
C-H	O=C(O)c1ccc2cc[c]c(F)c2c1 + hydrogen atom, [H]	115.7
C-H	O=C(O)c1[c]c2c(F)cccc2cc1 + hydrogen atom, [H]	115.3